Geometry (computed, isolated molecules, Å, at the energy minimum):

39
C17H17N3O2
C 1.873 -0.462 0.043
O -3.078 -2.384 -1.735
N 2.023 0.658 0.642
H -4.307 -2.394 -3.323
C -0.586 -0.174 -0.229
H 1.368 -2.785 -1.165
N 5.567 1.497 0.224
C 0.479 -2.184 -1.028
C 5.022 1.840 2.421
C -4.593 -0.527 -2.300
C -3.069 0.182 -0.383
C -0.751 -2.647 -1.474
C 0.572 -0.937 -0.413
N 5.933 1.865 1.458
H 0.869 1.623 4.309
H -5.150 -0.146 -3.160
H -0.850 -3.606 -1.960
O 3.329 1.617 4.573
H -5.325 -0.942 -1.603
H -4.553 1.387 -1.350
C 3.684 1.452 2.264
H 2.723 -1.128 -0.135
C 1.314 1.391 3.347
H 5.364 2.148 3.400
H -2.779 1.065 0.186
H -3.738 -0.404 0.253
H -2.941 -1.278 -3.474
H 0.950 2.064 2.572
C 3.316 1.051 0.986
H -0.501 0.782 0.272
H 4.087 0.850 -1.020
C 2.807 1.488 3.485
C -1.828 -0.623 -0.654
C -3.711 -1.653 -2.794
C -1.889 -1.869 -1.300
C -3.838 0.613 -1.633
H 1.032 0.384 3.041
H -3.145 1.069 -2.346
C 4.323 1.112 0.003
SMILES: CC(=O)c1cnncc1/N=C/c1ccc2c(c1)CCCCO2